**Bond strengths of C=Cc1cscc1C=O (computed, gas phase, 298.15 K, ±0.5 kcal/mol)**

bond: radicals formed, bond dissociation enthalpy (kcal/mol)
C-C: vinyl radical ([CH]=C) + O=Cc1[c]csc1, 118.8
C-H: C=Cc1cs[c]c1C=O + hydrogen atom ([H]), 118.3
C-H: C=Cc1[c]scc1C=O + hydrogen atom ([H]), 117.6
C-H: [CH]=Cc1cscc1C=O + hydrogen atom ([H]), 110.9
C-H: C=[C]c1cscc1C=O + hydrogen atom ([H]), 103.8
C-C: C=Cc1[c]csc1 + formyl radical ([CH]=O), 99.9
C-H: C=Cc1cscc1[C]=O + hydrogen atom ([H]), 90.2